**Electron affinities of radicals, calculated (isolated molecules, 298.15 K, from a machine-learned potential, ±2 kJ/mol)**

| radical | anion | electron affinity (kJ/mol) |
| --- | --- | --- |
| CP(C)C1CC[N]C1N | CP(C)C1CC[N-]C1N | 104 |
| CP(C)C1CCNC1[NH] | CP(C)C1CCNC1[NH-] | 125 |
| [CH2]C(=O)Oc1cc(C(F)(F)F)c(C(F)(F)F)o1 | [CH2-]C(=O)Oc1cc(C(F)(F)F)c(C(F)(F)F)o1 | 281 |